**Computed conformers (gas phase, atoms numbered as in the SMILES, hydrogens last, ±0.4 kJ/mol)**

FC(F)C[C@H](F)c1ccc(Cl)cc1

conformer	shape	ΔE (kJ/mol)
1	F1-C2-C4-C5 180°; C2-C4-C5-F6 -62°; C4-C5-C7-C8 98°	0.00
2	F1-C2-C4-C5 58°; C2-C4-C5-F6 -179°; C4-C5-C7-C8 -100°	2.00
3	F1-C2-C4-C5 -167°; C2-C4-C5-F6 62°; C4-C5-C7-C8 -71°	8.10
4	F1-C2-C4-C5 -58°; C2-C4-C5-F6 -74°; C4-C5-C7-C8 -83°	9.02
5	F1-C2-C4-C5 174°; C2-C4-C5-F6 -165°; C4-C5-C7-C8 68°	10.93

FC(F)C[C@H](F)c1ccccc1

conformer	shape	ΔE (kJ/mol)
1	F1-C2-C4-C5 180°; C2-C4-C5-F6 -61°; C4-C5-C7-C8 -79°	0.00
2	F1-C2-C4-C5 58°; C2-C4-C5-F6 -179°; C4-C5-C7-C8 -100°	1.74
3	F1-C2-C4-C5 77°; C2-C4-C5-F6 63°; C4-C5-C7-C8 -72°	8.49
4	F1-C2-C4-C5 -58°; C2-C4-C5-F6 -74°; C4-C5-C7-C8 -83°	9.38
5	F1-C2-C4-C5 -64°; C2-C4-C5-F6 -166°; C4-C5-C7-C8 69°	9.72

FC(F)C[C@H](F)c1cccs1

conformer	shape	ΔE (kJ/mol)
1	F1-C2-C4-C5 -179°; C2-C4-C5-F6 -59°; C4-C5-C7-C8 -129°	0.00
2	F1-C2-C4-C5 177°; C2-C4-C5-F6 -179°; C4-C5-C7-C8 -119°	1.54
3	F1-C2-C4-C5 178°; C2-C4-C5-F6 -177°; C4-C5-C7-C8 52°	5.36
4	F1-C2-C4-C5 -56°; C2-C4-C5-F6 -71°; C4-C5-C7-C8 -120°	10.40
5	F1-C2-C4-C5 -66°; C2-C4-C5-F6 72°; C4-C5-C7-C8 107°	11.12

FC(F)C[C@H](F)c1ccncc1

conformer	shape	ΔE (kJ/mol)
1	F1-C2-C4-C5 -63°; C2-C4-C5-F6 -62°; C4-C5-C7-C8 -76°	0.00
2	F1-C2-C4-C5 175°; C2-C4-C5-F6 -180°; C4-C5-C7-C8 -97°	3.28
3	F1-C2-C4-C5 -171°; C2-C4-C5-F6 57°; C4-C5-C7-C8 116°	7.92
4	F1-C2-C4-C5 60°; C2-C4-C5-F6 -74°; C4-C5-C7-C8 -80°	8.72
5	F1-C2-C4-C5 -66°; C2-C4-C5-F6 -162°; C4-C5-C7-C8 -106°	12.37

FC(F)Cc1ccc(C(F)(F)F)cc1

conformer	shape	ΔE (kJ/mol)
1	F1-C2-C4-C5 177°; C2-C4-C5-C6 82°; C7-C8-C9-F10 -93°	0.00
2	F1-C2-C4-C5 -59°; C2-C4-C5-C6 -90°; C7-C8-C9-F10 -30°	1.95
3	F1-C2-C4-C5 -60°; C2-C4-C5-C6 -179°; C7-C8-C9-F10 153°	10.08

FC(F)Cc1cccs1

conformer	shape	ΔE (kJ/mol)
1	F1-C2-C4-C5 -176°; C2-C4-C5-C6 -82°	0.00
2	F1-C2-C4-C5 61°; C2-C4-C5-C6 -76°	4.31
3	F1-C2-C4-C5 60°; C2-C4-C5-C6 0°	9.17